# Computed enthalpies of isomers (isolated molecules, 298.15 K, machine-learned potential, ±0.011 eV)

## C9H19NO

isomer: enthalpy above the lowest of these (eV)
C/N=C(/CCCO)C(C)(C)C: 0.165
C/N=C(\CCCO)C(C)(C)C: 0.000

## C7H6FN7O2S

NS(=O)(=O)c1ccc(/N=C\c2n[nH]nc2F)nn1: 0.170
NS(=O)(=O)c1ccc(/N=C/c2n[nH]nc2F)nn1: 0.000

## C16H13NS

N#Cc1ccc(/C=C(\c2cccs2)C2CC2)cc1: 0.019
N#Cc1ccc(/C=C(/c2cccs2)C2CC2)cc1: 0.000

## C5H10BBrO3

OB(O)CC[C@@H](Br)[C@H]1CO1: 0.132
OB(O)CC[C@@H](Br)[C@@H]1CO1: 0.000